**Conformers of C#CN1CO[C@@H]2[C@@H](C[C@@H]2S(=O)(=O)COCS(N)(=O)=O)C1 (computed, gas phase, atoms numbered as in the SMILES, hydrogens last, ±0.004 eV)**

conformer: shape | relative energy (eV)
1: C8-C9-S10-O11 -29°; C9-S10-C13-O14 -46°; S10-C13-O14-C15 -77°; C13-O14-C15-S16 148°; O14-C15-S16-N17 -176° | 0.000
2: C8-C9-S10-O11 30°; C9-S10-C13-O14 -112°; S10-C13-O14-C15 99°; C13-O14-C15-S16 -102°; O14-C15-S16-N17 -34°; hydrogen bond N17-H···O12 2.01 Å | 0.003
3: C8-C9-S10-O11 -160°; C9-S10-C13-O14 62°; S10-C13-O14-C15 85°; C13-O14-C15-S16 88°; O14-C15-S16-N17 63° | 0.015
4: C8-C9-S10-O11 -56°; C9-S10-C13-O14 51°; S10-C13-O14-C15 77°; C13-O14-C15-S16 174°; O14-C15-S16-N17 -66° | 0.019
5: C8-C9-S10-O11 93°; C9-S10-C13-O14 -55°; S10-C13-O14-C15 -86°; C13-O14-C15-S16 -87°; O14-C15-S16-N17 -62° | 0.033